Conformers of COCOC(=O)[C@@H](O)CN (calculated, isolated molecules, atoms numbered as in the SMILES, hydrogens last, ±0.1 kcal/mol)

conformer: shape | energy above the lowest (kcal/mol)
- 1: C1-O2-C3-O4 -72°; O2-C3-O4-C5 174°; C3-O4-C5-O6 -3°; O4-C5-C7-O8 -179°; C5-C7-O8-H17 -5°; hydrogen bond O8-H···O6 2.03 Å | 0.00
- 2: C1-O2-C3-O4 71°; O2-C3-O4-C5 179°; C3-O4-C5-O6 0°; O4-C5-C7-O8 174°; C5-C7-O8-H17 6°; hydrogen bond O8-H···O6 2.06 Å | 0.94
- 3: C1-O2-C3-O4 71°; O2-C3-O4-C5 -177°; C3-O4-C5-O6 0°; O4-C5-C7-O8 178°; C5-C7-O8-H17 2°; hydrogen bond O8-H···O6 2.04 Å | 1.16
- 4: C1-O2-C3-O4 68°; O2-C3-O4-C5 88°; C3-O4-C5-O6 10°; O4-C5-C7-O8 -14°; C5-C7-O8-H17 77°; hydrogen bond O8-H···N10 2.27 Å | 1.28
- 5: C1-O2-C3-O4 75°; O2-C3-O4-C5 -103°; C3-O4-C5-O6 6°; O4-C5-C7-O8 75°; C5-C7-O8-H17 89°; hydrogen bond O8-H···N10 2.08 Å | 1.38